**Geometry (computed, isolated molecules, Å, at the energy minimum)**

19
C6H11FO
H 0.359 0.511 -2.409
H 1.404 1.628 0.304
H -0.836 -1.863 -0.870
H 0.862 -1.697 -1.327
H 2.161 0.376 -0.685
H 1.791 0.057 1.007
C -1.007 0.370 0.740
C -0.358 0.727 -1.617
H -1.961 -0.049 0.425
F 0.012 0.669 2.847
C -0.689 -0.205 2.084
C 1.433 0.556 0.106
O -0.948 -1.279 2.509
H -0.403 1.809 -1.486
C 0.064 0.035 -0.323
H -1.339 0.380 -1.946
H -1.101 1.451 0.833
H 0.424 -2.003 0.355
C 0.131 -1.473 -0.550

Structure: CC(C)(C)CC(=O)F

25
C9H12O2S2
H -1.514 0.753 0.466
C -0.202 -0.678 -1.742
C 0.420 -2.853 -2.583
C -1.243 2.646 0.570
C -1.255 2.915 2.062
H -0.213 2.531 0.225
C 1.166 -3.077 -1.436
S 1.307 1.370 2.532
H -1.678 3.508 0.064
C 1.279 -0.111 1.518
H 2.331 -0.329 1.316
H 1.826 -2.311 0.453
C 0.556 -0.913 -0.595
S -0.640 1.559 3.104
O -2.025 1.528 0.213
O 0.567 0.112 0.320
H 1.699 -4.008 -1.309
H 0.369 -3.606 -3.356
H -0.854 -1.463 -3.616
C -0.265 -1.648 -2.729
H -2.280 3.047 2.413
H -0.688 3.815 2.296
H 0.831 -0.932 2.080
C 1.240 -2.112 -0.432
H -0.735 0.258 -1.834

Structure: OCCSSCOc1ccccc1

19
C5H8F3NO2
F 0.697 3.790 -1.801
N 0.328 0.393 -0.673
H 1.162 -2.347 2.733
H -0.262 1.424 -2.345
O 0.293 -1.434 1.154
C 0.531 1.465 -1.602
H -0.608 -2.220 2.845
H -1.023 -2.383 -0.135
H -1.761 -1.227 0.985
F 1.404 2.911 0.039
C 0.234 -2.409 2.174
F -0.709 3.037 -0.348
C -0.806 -0.349 -0.689
C 0.471 2.811 -0.920
H 1.010 0.182 0.036
H 0.132 -3.411 1.750
C -0.876 -1.425 0.373
H 1.498 1.390 -2.095
O -1.715 -0.197 -1.482

Structure: COCC(=O)NCC(F)(F)F

12
C5H3F2NS
C -0.069 -0.246 -0.981
H 0.008 -0.728 2.387
C 0.180 1.152 1.324
C 0.093 1.134 -0.926
F 0.301 1.854 2.449
C 0.028 -0.224 1.434
C -0.097 -0.906 0.245
S -0.235 -1.053 -2.533
F -0.246 -2.232 0.272
N 0.216 1.831 0.209
H -0.306 -2.290 -2.037
H 0.126 1.708 -1.843

Structure: Fc1cc(F)c(S)cn1

15
C5H9Br
H 1.284 -0.186 1.815
H -1.480 -0.505 0.377
C 0.650 0.700 1.751
C 0.151 -1.418 -0.817
H -1.595 -0.879 -2.088
C -0.600 -0.264 -0.205
C -0.671 -0.501 -1.680
C 0.202 0.881 0.318
H 1.212 1.562 2.102
H -0.217 -2.415 -0.632
Br -0.861 2.534 0.185
H 1.050 1.072 -0.338
H -0.210 0.557 2.403
H -0.144 0.197 -2.314
H 1.227 -1.335 -0.879

Structure: C[C@H](Br)C1CC1

17
C4H9NO2S
H -0.537 1.102 -1.311
H 2.889 1.013 1.959
N 2.070 -0.294 -0.431
H -1.641 -1.611 -0.476
C -1.353 0.427 -1.034
S 2.089 -0.035 2.191
C -0.020 -0.872 0.705
H -0.183 -1.312 -1.408
H -0.677 -0.578 1.522
C 1.139 0.108 0.664
H -1.990 0.297 -1.912
O 2.397 0.634 -1.133
C -0.808 -0.919 -0.604
H -2.473 1.802 -0.217
H 0.823 1.138 0.504
H 0.371 -1.866 0.927
O -2.096 0.964 0.054

Structure: O=N[C@H](S)CCCO